Distorted molecules, calculated positions (Å) and forces (eV/Å, ±0.009). Atoms in the order of the SMILES, hydrogens last

## Nc1ccc(CCC[SiH3])cc1

Energy above the relaxed shape: 0.650 eV

N1: at (-3.766, 1.182, -1.825); force (2.378, 1.407, -2.600)
C2: at (-2.557, 0.584, -1.486); force (1.577, -0.516, 0.488)
C3: at (-2.471, -0.464, -0.539); force (-3.494, 0.564, -0.112)
C4: at (-1.331, -1.123, -0.246); force (1.888, 0.976, -0.880)
C5: at (-0.113, -0.687, -0.886); force (-1.254, -3.163, 2.784)
C6: at (1.143, -1.379, -0.471); force (1.423, -0.911, -2.190)
C7: at (2.027, -0.570, 0.416); force (1.979, 1.343, 0.286)
C8: at (1.400, -0.241, 1.784); force (-0.078, -1.223, -0.304)
Si9: at (2.485, 0.814, 2.851); force (-0.238, 0.008, 0.669)
C10: at (-0.174, 0.296, -1.791); force (1.406, 0.838, -0.664)
C11: at (-1.328, 0.951, -2.065); force (-2.537, 2.030, -1.553)
H12: at (-3.611, 2.143, -2.192); force (-0.392, -1.180, 0.406)
H13: at (-4.429, 1.178, -1.140); force (-1.946, -0.069, 2.092)
H14: at (-3.451, -0.759, -0.060); force (1.207, 0.187, -0.439)
H15: at (-1.370, -1.905, 0.478); force (0.337, -0.402, 0.271)
H16: at (1.743, -1.641, -1.419); force (-0.743, 0.361, 1.215)
H17: at (0.984, -2.334, 0.013); force (-0.545, -0.245, 0.055)
H18: at (3.029, -1.073, 0.610); force (-1.175, 0.303, -0.383)
H19: at (2.303, 0.366, -0.162); force (-0.302, -0.677, 0.829)
H20: at (0.441, 0.234, 1.630); force (-0.317, 0.268, 0.010)
H21: at (1.161, -1.228, 2.275); force (0.289, 0.922, -0.200)
H22: at (3.775, 0.145, 3.092); force (0.070, -0.064, 0.053)
H23: at (1.805, 1.077, 4.164); force (0.258, -0.052, -0.331)
H24: at (2.773, 2.101, 2.209); force (-0.015, 0.172, -0.129)
H25: at (0.737, 0.609, -2.272); force (0.191, 0.122, -0.178)
H26: at (-1.328, 1.800, -2.808); force (0.033, -0.995, 0.805)

## CCCSC(=O)Cc1cccs1

Energy above the relaxed shape: 0.981 eV

C1: at (0.227, -1.110, -2.029); force (-0.009, 0.008, -0.016)
C2: at (-1.235, -1.476, -2.238); force (0.001, -0.002, 0.005)
C3: at (-1.952, -1.879, -0.956); force (-0.175, -0.020, 0.006)
S4: at (-2.064, -0.533, 0.245); force (-0.207, -0.356, -0.325)
C5: at (-0.675, -0.907, 1.277); force (-0.763, -0.160, -1.703)
O6: at (-0.006, -1.905, 1.186); force (0.064, 0.303, 0.409)
C7: at (-0.439, 0.294, 2.089); force (3.001, -3.989, 5.859)
C8: at (0.677, 1.107, 1.706); force (0.487, 1.539, -1.360)
C9: at (0.493, 2.336, 1.132); force (0.479, 0.281, -0.126)
C10: at (1.700, 2.898, 0.635); force (-0.002, 0.144, 0.041)
C11: at (2.775, 2.081, 0.839); force (-0.089, 0.053, -0.017)
S12: at (2.327, 0.630, 1.627); force (-0.122, -0.202, 0.070)
H13: at (0.327, -0.243, -1.376); force (0.005, 0.002, 0.006)
H14: at (0.775, -1.934, -1.574); force (0.004, -0.010, 0.007)
H15: at (0.700, -0.866, -2.979); force (0.006, 0.003, -0.003)
H16: at (-1.310, -2.318, -2.931); force (0.002, 0.007, 0.007)
H17: at (-1.767, -0.642, -2.700); force (0.003, 0.006, -0.005)
H18: at (-1.435, -2.692, -0.448); force (0.003, 0.000, 0.004)
H19: at (-2.977, -2.185, -1.156); force (0.016, -0.041, -0.040)
H20: at (-1.270, 0.780, 2.478); force (-1.655, 1.140, -0.183)
H21: at (-0.035, -0.273, 3.196); force (-1.073, 1.342, -2.624)
H22: at (-0.474, 2.811, 1.068); force (-0.010, -0.040, -0.043)
H23: at (1.766, 3.862, 0.154); force (0.029, 0.004, 0.004)
H24: at (3.803, 2.256, 0.571); force (0.003, -0.012, 0.029)